## Conformers, calculated (isolated molecules, atoms numbered as in the SMILES, hydrogens last, machine-learned potential, ±0.1 kcal/mol)

### O=C(CC(F)(F)F)OO

conformer: shape | energy above the lowest (kcal/mol)
1: O1-C2-C3-C4 67°; C2-C3-C4-F5 176°; O1-C2-O8-O9 0°; C2-O8-O9-H12 -1°; hydrogen bond O9-H···O1 1.86 Å | 0.00
2: O1-C2-C3-C4 -28°; C2-C3-C4-F5 -174°; O1-C2-O8-O9 -2°; C2-O8-O9-H12 2°; hydrogen bond O9-H···O1 1.86 Å | 0.15
3: O1-C2-C3-C4 1°; C2-C3-C4-F5 -61°; O1-C2-O8-O9 -179°; C2-O8-O9-H12 -141° | 5.40
4: O1-C2-C3-C4 92°; C2-C3-C4-F5 178°; O1-C2-O8-O9 176°; C2-O8-O9-H12 105° | 5.48
5: O1-C2-C3-C4 89°; C2-C3-C4-F5 62°; O1-C2-O8-O9 179°; C2-O8-O9-H12 -147° | 6.69

### O=C(CC1CC1)OO

1: O1-C2-C3-C4 -89°; C2-C3-C4-C5 77°; O1-C2-O7-O8 1°; C2-O7-O8-H16 -1°; hydrogen bond O8-H···O1 1.84 Å | 0.00
2: O1-C2-C3-C4 15°; C2-C3-C4-C5 -86°; O1-C2-O7-O8 1°; C2-O7-O8-H16 -1°; hydrogen bond O8-H···O1 1.84 Å | 0.29
3: O1-C2-C3-C4 74°; C2-C3-C4-C5 31°; O1-C2-O7-O8 -1°; C2-O7-O8-H16 1°; hydrogen bond O8-H···O1 1.83 Å | 0.59

### O=C(CCCl)OO

1: O1-C2-C3-C4 41°; C2-C3-C4-Cl5 68°; O1-C2-O6-O7 1°; C2-O6-O7-H12 -2°; hydrogen bond O7-H···O1 1.85 Å | 0.00
2: O1-C2-C3-C4 14°; C2-C3-C4-Cl5 -180°; O1-C2-O6-O7 1°; C2-O6-O7-H12 -1°; hydrogen bond O7-H···O1 1.85 Å | 0.38
3: O1-C2-C3-C4 -133°; C2-C3-C4-Cl5 62°; O1-C2-O6-O7 0°; C2-O6-O7-H12 1°; hydrogen bond O7-H···O1 1.85 Å | 1.05
4: O1-C2-C3-C4 116°; C2-C3-C4-Cl5 -178°; O1-C2-O6-O7 0°; C2-O6-O7-H12 1°; hydrogen bond O7-H···O1 1.85 Å | 1.37

### O=C(CCF)OO

1: O1-C2-C3-C4 43°; C2-C3-C4-F5 68°; O1-C2-O6-O7 1°; C2-O6-O7-H12 -2°; hydrogen bond O7-H···O1 1.85 Å | 0.00
2: O1-C2-C3-C4 -38°; C2-C3-C4-F5 178°; O1-C2-O6-O7 -2°; C2-O6-O7-H12 1°; hydrogen bond O7-H···O1 1.85 Å | 0.59
3: O1-C2-C3-C4 89°; C2-C3-C4-F5 64°; O1-C2-O6-O7 178°; C2-O6-O7-H12 85° | 5.86
4: O1-C2-C3-C4 -1°; C2-C3-C4-F5 179°; O1-C2-O6-O7 179°; C2-O6-O7-H12 140° | 5.89

### O=C(CCc1ccccc1)OO

1: O1-C2-C3-C4 44°; C2-C3-C4-C5 66°; C3-C4-C5-C6 83°; O1-C2-O11-O12 1°; C2-O11-O12-H22 -1°; hydrogen bond O12-H···O1 1.84 Å | 0.00
2: O1-C2-C3-C4 39°; C2-C3-C4-C5 68°; C3-C4-C5-C6 -94°; O1-C2-O11-O12 1°; C2-O11-O12-H22 -2°; hydrogen bond O12-H···O1 1.84 Å | 0.02
3: O1-C2-C3-C4 -52°; C2-C3-C4-C5 174°; C3-C4-C5-C6 89°; O1-C2-O11-O12 -1°; C2-O11-O12-H22 0°; hydrogen bond O12-H···O1 1.84 Å | 0.61
4: O1-C2-C3-C4 26°; C2-C3-C4-C5 -177°; C3-C4-C5-C6 -92°; O1-C2-O11-O12 2°; C2-O11-O12-H22 -2°; hydrogen bond O12-H···O1 1.84 Å | 0.66

### O=C(CF)OO

1: O1-C2-C3-F4 180°; O1-C2-O5-O6 0°; C2-O5-O6-H9 0°; hydrogen bond O6-H···O1 1.85 Å | 0.00
2: O1-C2-C3-F4 3°; O1-C2-O5-O6 1°; C2-O5-O6-H9 -1°; hydrogen bond O6-H···O1 1.87 Å | 0.27
3: O1-C2-C3-F4 -1°; O1-C2-O5-O6 179°; C2-O5-O6-H9 135° | 4.77
4: O1-C2-C3-F4 125°; O1-C2-O5-O6 167°; C2-O5-O6-H9 93° | 5.73